**Calculated geometry and vibrations of O=C(CBr)/N=C\Br, C3H3Br2NO (isolated molecules, Å, at the energy minimum)**

Vibrational wavenumbers, cm⁻¹: 39, 50, 104, 153, 268, 395, 407, 569, 648, 683, 775, 813, 890, 924, 1125, 1232, 1249, 1327, 1459, 1709, 1777, 3112, 3192, 3198
Zero-point energy: 1.618 eV
Entropy at 298.15 K (vibrations below 60 cm^-1 counted as 60): 390.3 J/(mol K)
Rotational constants (GHz): 1.747, 0.679, 0.552

10
O=C(CBr)/N=C\Br C3H3Br2NO
O 0.4158 1.7734 -0.5740
C -0.0268 0.8029 -0.0182
C -1.4901 0.4439 -0.0470
Br -1.7531 -1.3777 -0.6521
N 0.7483 -0.0005 0.8389
C 1.6481 -0.7776 0.4494
Br 2.1237 -1.1254 -1.3570
H -2.0050 1.1003 -0.7367
H -1.9136 0.5027 0.9508
H 2.2529 -1.3420 1.1460